## Computed bond strengths (isolated molecules, 298.15 K, some bonds left out, ±0.6 kcal/mol)

### C#CCCC(=N)OC

| bond | radicals formed | bond dissociation enthalpy (kcal/mol) |
| --- | --- | --- |
| C-H | [C]#CCCC(=N)OC + [H] (hydrogen atom) | 133.3 |
| C-C | [C]#C + [CH2]CC(=N)OC | 124.5 |
| C-H | C#CCCC(=N)O[CH2] + [H] (hydrogen atom) | 99.3 |
| N-H | C#CCCC(=[N])OC + [H] (hydrogen atom) | 98.4 |
| C-O | C#CCC[C]=N + C[O] (methoxy radical) | 97.3 |
| C-C | C#CC[CH2] + CO[C]=N | 94.7 |
| C-H | C#CC[CH]C(=N)OC + [H] (hydrogen atom) | 93.2 |
| C-H | C#C[CH]CC(=N)OC + [H] (hydrogen atom) | 89.5 |
| C-O | C#CCCC(=N)[O] + [CH3] (methyl radical) | 78.2 |
| C-C | C#C[CH2] + [CH2]C(=N)OC | 72.2 |

### CC(=O)Oc1cnc(C(F)(F)F)nc1

| bond | radicals formed | bond dissociation enthalpy (kcal/mol) |
| --- | --- | --- |
| C-F | CC(=O)Oc1cnc([C](F)F)nc1 + [F] (fluorine atom) | 117.7 |
| C-H | CC(=O)Oc1[c]nc(C(F)(F)F)nc1 + [H] (hydrogen atom) | 108.3 |
| C-C | CC(=O)Oc1cn[c]nc1 + F[C](F)F | 104.1 |
| C-O | CC([O])=O + FC(F)(F)c1nc[c]cn1 | 100.3 |
| C-H | [CH2]C(=O)Oc1cnc(C(F)(F)F)nc1 + [H] (hydrogen atom) | 98.6 |
| C-C | [CH3] (methyl radical) + O=[C]Oc1cnc(C(F)(F)F)nc1 | 95.6 |
| C-O | C[C]=O (acetyl radical) + [O]c1cnc(C(F)(F)F)nc1 | 79.7 |

### CSC(CC=O)CCCl

| bond | radicals formed | bond dissociation enthalpy (kcal/mol) |
| --- | --- | --- |
| C-H | CSC(C[CH]Cl)CC=O + [H] (hydrogen atom) | 98.3 |
| C-H | CSC([CH]CCl)CC=O + [H] (hydrogen atom) | 97.7 |
| C-H | [CH2]SC(CC=O)CCCl + [H] (hydrogen atom) | 94.5 |
| C-H | CS[C](CC=O)CCCl + [H] (hydrogen atom) | 92.6 |
| C-H | CSC(C[C]=O)CCCl + [H] (hydrogen atom) | 89.7 |
| C-H | CSC([CH]C=O)CCCl + [H] (hydrogen atom) | 89.2 |
| C-C | [CH2]C(CC=O)SC + [CH2]Cl | 88.6 |
| C-Cl | [CH2]CC(CC=O)SC + [Cl] (chlorine atom) | 85.9 |
| C-C | [CH2]C(CCCl)SC + [CH]=O (formyl radical) | 82.7 |
| C-C | CS[CH]CC=O + [CH2]CCl | 82.0 |
| C-C | CS[CH]CCCl + [CH2]C=O | 75.3 |
| C-S | [CH3] (methyl radical) + O=CCC([S])CCCl | 74.4 |
| C-S | C[S] + O=CC[CH]CCCl | 72.4 |

### Fc1nc2ccc(Cl)cc2[nH]1

| bond | radicals formed | bond dissociation enthalpy (kcal/mol) |
| --- | --- | --- |
| C-F | [F] (fluorine atom) + Clc1ccc2n[c][nH]c2c1 | 129.9 |
| C-H | Fc1nc2ccc(Cl)[c]c2[nH]1 + [H] (hydrogen atom) | 115.6 |
| C-H | Fc1nc2[c]cc(Cl)cc2[nH]1 + [H] (hydrogen atom) | 115.1 |
| C-H | Fc1nc2c[c]c(Cl)cc2[nH]1 + [H] (hydrogen atom) | 114.9 |
| C-Cl | Fc1nc2cc[c]cc2[nH]1 + [Cl] (chlorine atom) | 96.8 |
| N-H | FC1=Nc2ccc(Cl)cc2[N]1 + [H] (hydrogen atom) | 94.7 |

### CC(C)CC(=O)CC=[N+]=[N-]

| bond | radicals formed | bond dissociation enthalpy (kcal/mol) |
| --- | --- | --- |
| C-H | [CH2]C(C)CC(=O)CC=[N+]=[N-] + [H] (hydrogen atom) | 102.3 |
| C-H | CC(C)CC(=O)C[C]=[N+]=[N-] + [H] (hydrogen atom) | 96.9 |
| C-H | C[C](C)CC(=O)CC=[N+]=[N-] + [H] (hydrogen atom) | 96.8 |
| C-H | CC(C)[CH]C(=O)CC=[N+]=[N-] + [H] (hydrogen atom) | 92.7 |
| C-C | [CH3] (methyl radical) + C[CH]CC(=O)CC=[N+]=[N-] | 88.7 |
| C-C | [CH2]C(C)C + [N-]=[N+]=CC[C]=O | 84.4 |
| C-C | C[CH]C (isopropyl radical) + [CH2]C(=O)CC=[N+]=[N-] | 82.6 |
| C-C | [CH2]C(=O)CC(C)C + [CH]=[N+]=[N-] | 79.9 |
| C-H | CC(C)CC(=O)[CH]C=[N+]=[N-] + [H] (hydrogen atom) | 73.4 |
| C-C | CC(C)C[C]=O + [CH2]C=[N+]=[N-] | 64.8 |

### COC(=O)C12CCSC1N(P(C)C)CNC2

| bond | radicals formed | bond dissociation enthalpy (kcal/mol) |
| --- | --- | --- |
| C-O | C[O] (methoxy radical) + CP(C)N1CNCC2([C]=O)CCSC12 | 100.2 |
| C-H | COC(=O)C12[CH]CSC1N(P(C)C)CNC2 + [H] (hydrogen atom) | 98.8 |
| N-H | COC(=O)C12CCSC1N(P(C)C)C[N]C2 + [H] (hydrogen atom) | 98.4 |
| C-H | [CH2]P(C)N1CNCC2(C(=O)OC)CCSC12 + [H] (hydrogen atom) | 96.6 |
| C-H | COC(=O)C12[CH]NCN(P(C)C)C1SCC2 + [H] (hydrogen atom) | 94.8 |
| C-H | COC(=O)C12CCSC1N(P(C)C)[CH]NC2 + [H] (hydrogen atom) | 94.1 |
| C-C | CO[C]=O + CP(C)N1CNC[C]2CCSC21 | 93.5 |
| C-H | COC(=O)C12C[CH]SC1N(P(C)C)CNC2 + [H] (hydrogen atom) | 91.1 |
| C-H | COC(=O)C12CCS[C]1N(P(C)C)CNC2 + [H] (hydrogen atom) | 90.5 |
| C-O | [CH3] (methyl radical) + CP(C)N1CNCC2(C([O])=O)CCSC12 | 87.3 |
| N-P | COC(=O)C12CCSC1[N]CNC2 + C[P]C | 77.9 |
| C-P | COC(=O)C12CCSC1N([P]C)CNC2 + [CH3] (methyl radical) | 71.5 |

### COC(=O)c1cccc(NC(=O)CF)c1

| bond | radicals formed | bond dissociation enthalpy (kcal/mol) |
| --- | --- | --- |
| C-N | COC(=O)c1c[c]ccc1 + [NH]C(=O)CF | 114.8 |
| C-H | COC(=O)c1[c]c(NC(=O)CF)ccc1 + [H] (hydrogen atom) | 114.6 |
| C-H | COC(=O)c1[c]ccc(NC(=O)CF)c1 + [H] (hydrogen atom) | 114.5 |
| C-H | COC(=O)c1cc[c]c(NC(=O)CF)c1 + [H] (hydrogen atom) | 113.7 |
| C-H | COC(=O)c1c[c]cc(NC(=O)CF)c1 + [H] (hydrogen atom) | 113.0 |
| C-F | [CH2]C(=O)Nc1cccc(C(=O)OC)c1 + [F] (fluorine atom) | 108.4 |
| C-C | CO[C]=O + O=C(CF)Nc1c[c]ccc1 | 107.9 |
| N-H | COC(=O)c1cccc([N]C(=O)CF)c1 + [H] (hydrogen atom) | 103.0 |
| C-O | C[O] (methoxy radical) + O=[C]c1cccc(NC(=O)CF)c1 | 101.0 |
| C-H | [CH2]OC(=O)c1cccc(NC(=O)CF)c1 + [H] (hydrogen atom) | 99.2 |
| C-H | COC(=O)c1cccc(NC(=O)[CH]F)c1 + [H] (hydrogen atom) | 95.2 |
| C-C | COC(=O)c1cccc(N[C]=O)c1 + [CH2]F | 89.0 |
| C-O | [CH3] (methyl radical) + [O]C(=O)c1cccc(NC(=O)CF)c1 | 88.0 |
| C-N | COC(=O)c1cccc([NH])c1 + O=[C]CF | 87.8 |

### C#CCC(OC(C)=O)c1ccc(Cl)cc1

| bond | radicals formed | bond dissociation enthalpy (kcal/mol) |
| --- | --- | --- |
| C-H | [C]#CCC(OC(C)=O)c1ccc(Cl)cc1 + [H] (hydrogen atom) | 133.6 |
| C-C | [C]#C + [CH2]C(OC(C)=O)c1ccc(Cl)cc1 | 125.9 |
| C-H | C#CCC(OC(C)=O)c1c[c]c(Cl)cc1 + [H] (hydrogen atom) | 114.6 |
| C-H | C#CCC(OC(C)=O)c1[c]cc(Cl)cc1 + [H] (hydrogen atom) | 112.7 |
| C-C | C#CC[CH]OC(C)=O + Clc1cc[c]cc1 | 103.1 |
| C-O | C#CCC([O])c1ccc(Cl)cc1 + C[C]=O (acetyl radical) | 101.1 |
| C-H | C#CCC(OC([CH2])=O)c1ccc(Cl)cc1 + [H] (hydrogen atom) | 98.7 |
| C-Cl | C#CCC(OC(C)=O)c1cc[c]cc1 + [Cl] (chlorine atom) | 97.1 |
| C-C | C#CCC(O[C]=O)c1ccc(Cl)cc1 + [CH3] (methyl radical) | 94.5 |
| C-H | C#C[CH]C(OC(C)=O)c1ccc(Cl)cc1 + [H] (hydrogen atom) | 90.5 |
| C-H | C#CC[C](OC(C)=O)c1ccc(Cl)cc1 + [H] (hydrogen atom) | 89.8 |
| C-O | C#CC[CH]c1ccc(Cl)cc1 + CC([O])=O | 77.9 |
| C-C | C#C[CH2] + CC(=O)O[CH]c1ccc(Cl)cc1 | 65.7 |